**Computed heats of reaction (gas phase, 298.15 K, machine-learned potential, ±0.6 kcal/mol)**

reaction	heat of reaction (kcal/mol)
C#CCC(C=C)SC#N + chlorine, ClCl -> C#CC(Cl)C(C=C)SC#N + hydrogen chloride, Cl	-25.1
C#CCC(C=C)SC#N + methane, C -> ethylacetylene, C#CCC + C=CCSC#N	3.5
C#CCC(C=C)SC#N + hydrogen, [H][H] -> C#CCC(CC)SC#N	-32.0
C#CCC(C=C)SC#N + chlorine, ClCl -> C#CCC(Cl)(C=C)SC#N + hydrogen chloride, Cl	-26.1
C#CCC(C=C)SC#N + methane, C -> C#CCCSC#N + propene, C=CC	3.8
C#CCC(C=C)SC#N + hydrogen peroxide, OO -> C#CCC(C=C)S(=O)C#N + water, O	-41.7
C#CCC(C=C)SC#N + hydrogen bromide, Br -> C#CCC(SC#N)C(C)Br	-19.0
C#CCC(C=C)SC#N + hydrogen chloride, Cl -> C#CCC(CCCl)SC#N	-14.9
O=CCNS(=O)(=O)CS + hydrogen, [H][H] -> O=S(=O)(CS)NCCO	-18.7
O=CCNS(=O)(=O)CS + methylamine, CN -> CN=CCNS(=O)(=O)CS + water, O	-6.1
O=CCNS(=O)(=O)CS + hydrogen peroxide, OO -> O=C(O)CNS(=O)(=O)CS + water, O	-88.4
O=CCNS(=O)(=O)CS + methanol, CO -> COC(O)CNS(=O)(=O)CS	-14.6
O=CCNS(=O)(=O)CS + hydrogen cyanide, C#N -> N#CC(O)CNS(=O)(=O)CS	-14.0
O=CCNS(=O)(=O)CS + chlorine, ClCl -> O=CCNS(=O)(=O)C(S)Cl + hydrogen chloride, Cl	-22.5
O=CCNS(=O)(=O)CS + hydroxylamine, NO -> O=S(=O)(CS)NCC=NO + water, O	-12.0
O=CCNS(=O)(=O)CS + methane, C -> acetaldehyde, CC=O + CNS(=O)(=O)CS	3.0
COC(CB(O)O)=NCCO + chlorine, ClCl -> COC(CB(O)O)=NC(Cl)CO + hydrogen chloride, Cl	-33.1
COC(CB(O)O)=NCCO + methane, C -> ethanol, CCO + CN=C(CB(O)O)OC	6.1
COC(CB(O)O)=NCCO -> COC(CB(O)O)=NCC=O + hydrogen, [H][H]	19.9
COC(CB(O)O)=NCCO + methane, C -> CCN=C(CB(O)O)OC + methanol, CO	7.7
COC(CB(O)O)=NCCO + hydrogen, [H][H] -> COC(CB(O)O)NCCO	-10.0
COC(CB(O)O)=NCCO -> C=CN=C(CB(O)O)OC + water, O	6.9
COC(CB(O)O)=NCCO + chlorine, ClCl -> COC(=NCCO)C(Cl)B(O)O + hydrogen chloride, Cl	-21.8
CC(=O)CC1C=C1 + hydrogen cyanide, C#N -> CC(O)(C#N)CC1C=C1	-11.6
CC(=O)CC1C=C1 + hydroxylamine, NO -> CC(CC1C=C1)=NO + water, O	-11.0
CC(=O)CC1C=C1 + chlorine, ClCl -> CC(=O)CC1(Cl)C=C1 + hydrogen chloride, Cl	-34.0
CC(=O)CC1C=C1 + bromine, BrBr -> CC(=O)CC1C(Br)C1Br	-50.0
CC(=O)CC1C=C1 + hydrogen, [H][H] -> CC(O)CC1C=C1	-14.2
CC(=O)CC1C=C1 + methane, C -> acetaldehyde, CC=O + CCC1C=C1	9.5
CC(=O)CC1C=C1 + hydrogen chloride, Cl -> CC(=O)CC1CC1Cl	-38.8
CC(=O)CC1C=C1 + water, O -> CC(=O)CC1CC1O	-36.1
N#Cc1csc(Br)n1 + hydrogen chloride, Cl -> N#Cc1csc(Cl)n1 + hydrogen bromide, Br	1.2
N#Cc1csc(Br)n1 + chlorine, ClCl -> N#Cc1nc(Br)sc1Cl + hydrogen chloride, Cl	-23.1
N#Cc1csc(Br)n1 + nitric acid, O[N+](=O)[O-] -> N#Cc1nc(Br)sc1[N+](=O)[O-] + water, O	-18.1
N#Cc1csc(Br)n1 + methane, C -> hydrogen cyanide, C#N + Cc1csc(Br)n1	3.0
N#Cc1csc(Br)n1 + water, O -> NC(=O)c1csc(Br)n1	-24.8
NC[SiH2]OCCO -> NC[SiH2]OCC=O + hydrogen, [H][H]	23.0
NC[SiH2]OCCO + chlorine, ClCl -> NC[SiH2]OCC(O)Cl + hydrogen chloride, Cl	-30.7
NC[SiH2]OCCO + methane, C -> CCO[SiH2]CN + methanol, CO	10.3
NC[SiH2]OCCO + chlorine, ClCl -> NC[SiH2]OC(Cl)CO + hydrogen chloride, Cl	-32.5
NC[SiH2]OCCO -> C=CO[SiH2]CN + water, O	10.8
NC[SiH2]OCCO + methane, C -> ethanol, CCO + CO[SiH2]CN	10.6
C#CC1CC(NN)C(C(=O)CC)C1 + hydrogen, [H][H] -> C#CC1CC(NN)C(C(O)CC)C1	-14.4
C#CC1CC(NN)C(C(=O)CC)C1 + water, O -> C#CC1CC(NN)C(C(O)(O)CC)C1	-6.1
C#CC1CC(NN)C(C(=O)CC)C1 + hydroxylamine, NO -> C#CC1CC(NN)C(C(CC)=NO)C1 + water, O	-8.6
C#CC1CC(NN)C(C(=O)CC)C1 + methane, C -> C#CC1CC(NN)C(C(C)=O)C1 + ethane, CC	3.9
C#CC1CC(NN)C(C(=O)CC)C1 + methanol, CO -> C#CC1CC(NN)C(C(O)(CC)OC)C1	-9.2
C#CC1CC(NN)C(C(=O)CC)C1 + chlorine, ClCl -> C#CC1CC(C(=O)CC)C(NN)C1Cl + hydrogen chloride, Cl	-30.8
C#CC1CC(NN)C(C(=O)CC)C1 + chlorine, ClCl -> C#CC1CC(NN)C(C(=O)CCCl)C1 + hydrogen chloride, Cl	-27.1
C#CC1CC(NN)C(C(=O)CC)C1 + methylamine, CN -> C#CC1CC(NN)C(C(CC)=NC)C1 + water, O	3.2